Proton affinities of O=[N+]([O-])c1cocn1, computed (isolated molecules, 298.15 K, from a machine-learned potential, ±0.5 kcal/mol):

ion formed: atom; proton affinity (kcal/mol)
- O=[N+]([O-])c1coc[nH+]1: N; 193.2